## Deprotonation enthalpies (calculated, isolated molecules, 298.15 K, ±1.9 kJ/mol)

### ON=Cn1ccnn1

ion formed      atom  deprotonation enthalpy (kJ/mol)
[O-]N=Cn1ccnn1  O     1431

### ON=Cn1cncn1

ion formed      atom  deprotonation enthalpy (kJ/mol)
[O-]N=Cn1cncn1  O     1435

### ON=Cn1cnnc1O

ion formed       atom  deprotonation enthalpy (kJ/mol)
[O-]c1nncn1C=NO  O     1362
[O-]N=Cn1cnnc1O  O     1401

### ON=Cn1nccn1

ion formed      atom  deprotonation enthalpy (kJ/mol)
[O-]N=Cn1nccn1  O     1471